Bond lengths and angles of CC(C)(C)c1nccc(-c2ccccc2)n1, computed (gas phase, atoms numbered as in the SMILES, hydrogens last)

bond	length (Å)
C1-C2	1.523
C2-C3	1.532
C2-C4	1.532
C2-C5	1.518
C5:N6	1.342
N6:C7	1.330
C7:C8	1.386
C8:C9	1.391
C9-C10	1.479
C10:C11	1.397
C11:C12	1.388
C12:C13	1.391
C13:C14	1.390
C14:C15	1.389
C9:N16	1.342
N16:C5	1.332
C15:C10	1.396
C1-H17	1.089
C1-H18	1.088
C1-H19	1.091
C3-H20	1.088
C3-H21	1.091
C3-H22	1.091
C4-H23	1.088
C4-H24	1.091
C4-H25	1.091
C7-H26	1.083
C8-H27	1.079
C11-H28	1.080
C12-H29	1.081
C13-H30	1.081
C14-H31	1.081
C15-H32	1.081

angle	value (degrees)
C1-C2-C3	109.7
C1-C2-C4	109.6
C1-C2-C5	111.5
C3-C2-C4	109.3
C3-C2-C5	108.4
C4-C2-C5	108.3
C2-C5-N6	116.0
C2-C5-N16	118.5
N6-C5-N16	125.5
C5-N6-C7	116.1
N6-C7-C8	122.9
C7-C8-C9	116.9
C8-C9-C10	122.6
C8-C9-N16	120.5